## Conformers (computed, gas phase, atoms numbered as in the SMILES, hydrogens last, ±0.004 eV)

### N#COB(O)c1c[nH]nc1C(N)=O

conformer: shape | ΔE (eV)
1: C2-O3-B4-O5 -179°; O3-B4-O5-H14 -180°; O3-B4-C6-C7 0°; N9-C10-C11-N12 0°; C10-C11-N12-H17 -180°; hydrogen bond O5-H···O13 1.65 Å | 0.000
2: C2-O3-B4-O5 -1°; O3-B4-O5-H14 180°; O3-B4-C6-C7 0°; N9-C10-C11-N12 0°; C10-C11-N12-H17 0°; hydrogen bond O5-H···O13 1.69 Å | 0.015
3: C2-O3-B4-O5 178°; O3-B4-O5-H14 -6°; O3-B4-C6-C7 -109°; N9-C10-C11-N12 7°; C10-C11-N12-H17 176° | 0.426
4: C2-O3-B4-O5 177°; O3-B4-O5-H14 -179°; O3-B4-C6-C7 -98°; N9-C10-C11-N12 4°; C10-C11-N12-H17 7° | 0.460
5: C2-O3-B4-O5 3°; O3-B4-O5-H14 -1°; O3-B4-C6-C7 -145°; N9-C10-C11-N12 18°; C10-C11-N12-H17 -10° | 0.481

### N#COB(O)c1ccccc1

1: C2-O3-B4-O5 -1°; O3-B4-O5-H12 -180°; O3-B4-C6-C7 -179° | 0.000
2: C2-O3-B4-O5 -172°; O3-B4-O5-H12 -175°; O3-B4-C6-C7 -149° | 0.067